# Isomers (calculated, isolated molecules, 298.15 K, ±0.3 kcal/mol)

## C11H8F5N

isomer,ΔH relative to the lowest isomer listed (kcal/mol)
FC(F)/N=C/C=C/c1ccc(C(F)(F)F)cc1,0.0
FC(F)/N=C/C=C\c1ccc(C(F)(F)F)cc1,3.1
FC(F)/N=C\C=C\c1ccc(C(F)(F)F)cc1,3.8
FC(F)/N=C\C=C/c1ccc(C(F)(F)F)cc1,7.0

## C12H12N4O3

isomer,ΔH relative to the lowest isomer listed (kcal/mol)
C#C[C@H](O)CC1(/N=C/c2nc(C=O)nnc2O)CC1,0.0
C#C[C@H](O)CC1(/N=C\c2nc(C=O)nnc2O)CC1,10.3